Geometry of FC(F)(F)c1nsc(Oc2ccccc2)n1, C9H5F3N2OS (computed, isolated molecules, Å, at the energy minimum)

Rotational constants (GHz): 0.839, 0.282, 0.232

21
FC(F)(F)c1nsc(Oc2ccccc2)n1 C9H5F3N2OS
F 2.540 -0.030 -2.979
C -2.951 -0.741 1.365
C 2.336 1.262 -2.715
S 2.470 2.242 1.006
H -3.447 -2.708 0.670
H -1.104 -3.311 0.157
C -1.337 -2.336 0.558
N 1.137 0.817 -0.612
O 0.368 0.749 1.611
C -2.655 -1.996 0.847
H 0.716 -1.677 0.559
N 2.964 2.262 -0.573
C 2.158 1.475 -1.232
C -1.934 0.180 1.592
H -2.135 1.161 1.996
C -0.634 -0.182 1.293
F 1.242 1.640 -3.377
F 3.365 1.949 -3.187
H -3.973 -0.473 1.593
C 1.184 1.148 0.645
C -0.310 -1.428 0.784